Calculated enthalpies of homolysis (isolated molecules, 298.15 K, some bonds left out, machine-learned potential, ±0.02 eV):

c1csc(-c2cnco2)c1:

bond: radicals formed; enthalpy of homolysis (eV)
- C-C: [c]1cccs1 + [c]1cnco1; 5.762
- C-H: [c]1ncoc1-c1cccs1 + [H]; 5.172
- C-H: [c]1ncc(-c2cccs2)o1 + [H]; 5.165
- C-H: [c]1ccc(-c2cnco2)s1 + [H]; 5.121
- C-H: [c]1ccsc1-c1cnco1 + [H]; 5.040
- C-H: [c]1csc(-c2cnco2)c1 + [H]; 5.022

CCC=NCN:

- C-H: [CH2]CC=NCN + [H]; 4.395
- N-H: CCC=NC[NH] + [H]; 4.365
- C-H: CC[C]=NCN + [H]; 4.191
- C-C: [CH2]C + [CH]=NCN; 3.871
- C-H: C[CH]C=NCN + [H]; 3.766
- C-H: CCC=N[CH]N + [H]; 3.425
- C-C: [CH3] + [CH2]C=NCN; 3.409
- C-N: [CH2]N=CCC + [NH2]; 3.336
- C-N: CCC=[N] + [CH2]N; 3.045

CNCN(c1nc(C(C)(C)C)cc(OC)c1[N+](=O)[O-])C(N)C(C)=O:

- C-H: CNCN(c1nc(C(C)(C)C)[c]c(OC)c1[N+](=O)[O-])C(N)C(C)=O + [H]; 4.912
- C-H: [CH2]C(C)(C)c1cc(OC)c([N+](=O)[O-])c(N(CNC)C(N)C(C)=O)n1 + [H]; 4.420
- N-H: CNCN(c1nc(C(C)(C)C)cc(OC)c1[N+](=O)[O-])C([NH])C(C)=O + [H]; 4.417
- C-O: CNCN(c1nc(C(C)(C)C)c[c]c1[N+](=O)[O-])C(N)C(C)=O + C[O]; 4.391
- C-H: [CH2]Oc1cc(C(C)(C)C)nc(N(CNC)C(N)C(C)=O)c1[N+](=O)[O-] + [H]; 4.291
- C-N: CNC[N]C(N)C(C)=O + COc1cc(C(C)(C)C)n[c]c1[N+](=O)[O-]; 4.279
- C-H: [CH2]C(=O)C(N)N(CNC)c1nc(C(C)(C)C)cc(OC)c1[N+](=O)[O-] + [H]; 4.232
- N-H: C[N]CN(c1nc(C(C)(C)C)cc(OC)c1[N+](=O)[O-])C(N)C(C)=O + [H]; 4.187
- C-C: CNCN(c1n[c]cc(OC)c1[N+](=O)[O-])C(N)C(C)=O + C[C](C)C; 4.187
- C-H: [CH2]NCN(c1nc(C(C)(C)C)cc(OC)c1[N+](=O)[O-])C(N)C(C)=O + [H]; 4.038
- C-H: CN[CH]N(c1nc(C(C)(C)C)cc(OC)c1[N+](=O)[O-])C(N)C(C)=O + [H]; 3.858
- C-C: CNCN(c1nc(C(C)(C)C)cc(OC)c1[N+](=O)[O-])C(N)[C]=O + [CH3]; 3.671
- C-N: [CH3] + COc1cc(C(C)(C)C)nc(N(C[NH])C(N)C(C)=O)c1[N+](=O)[O-]; 3.619
- C-N: C[NH] + [CH2]N(c1nc(C(C)(C)C)cc(OC)c1[N+](=O)[O-])C(N)C(C)=O; 3.413
- C-C: CNCN([CH]N)c1nc(C(C)(C)C)cc(OC)c1[N+](=O)[O-] + C[C]=O; 3.408
- C-H: CNCN([C](N)C(C)=O)c1nc(C(C)(C)C)cc(OC)c1[N+](=O)[O-] + [H]; 3.331
- C-C: CNCN(c1nc([C](C)C)cc(OC)c1[N+](=O)[O-])C(N)C(C)=O + [CH3]; 3.302
- C-N: CNCN([CH]C(C)=O)c1nc(C(C)(C)C)cc(OC)c1[N+](=O)[O-] + [NH2]; 3.223
- C-N: [CH2]NC + COc1cc(C(C)(C)C)nc([N]C(N)C(C)=O)c1[N+](=O)[O-]; 3.166
- C-O: CNCN(c1nc(C(C)(C)C)cc([O])c1[N+](=O)[O-])C(N)C(C)=O + [CH3]; 3.159

O=C(O)c1ccc2cc(C(=O)OC3CCOC3)ccc2c1:

- C-H: O=C(O)c1[c]c2ccc(C(=O)OC3CCOC3)cc2cc1 + [H]; 4.958
- C-H: O=C(O)c1[c]cc2cc(C(=O)OC3CCOC3)ccc2c1 + [H]; 4.955
- C-H: O=C(OC1CCOC1)c1[c]c2ccc(C(=O)O)cc2cc1 + [H]; 4.950
- C-H: O=C(OC1CCOC1)c1[c]cc2cc(C(=O)O)ccc2c1 + [H]; 4.937
- C-H: O=C(O)c1ccc2cc(C(=O)OC3CCOC3)c[c]c2c1 + [H]; 4.929
- C-H: O=C(O)c1c[c]c2cc(C(=O)OC3CCOC3)ccc2c1 + [H]; 4.926
- O-H: [O]C(=O)c1ccc2cc(C(=O)OC3CCOC3)ccc2c1 + [H]; 4.755
- C-O: O=[C]c1ccc2cc(C(=O)OC3CCOC3)ccc2c1 + [OH]; 4.748
- C-C: O=C(O)c1ccc2c[c]ccc2c1 + O=[C]OC1CCOC1; 4.673
- C-C: O=[C]O + O=C(OC1CCOC1)c1ccc2c[c]ccc2c1; 4.629
- C-O: O=[C]c1ccc2cc(C(=O)O)ccc2c1 + [O]C1CCOC1; 4.366
- C-H: O=C(O)c1ccc2cc(C(=O)OC3[CH]COC3)ccc2c1 + [H]; 4.328
- C-H: O=C(O)c1ccc2cc(C(=O)O[C]3CCOC3)ccc2c1 + [H]; 4.315
- C-H: O=C(O)c1ccc2cc(C(=O)OC3C[CH]OC3)ccc2c1 + [H]; 4.082
- C-H: O=C(O)c1ccc2cc(C(=O)OC3[CH]OCC3)ccc2c1 + [H]; 4.014
- C-O: [O]C(=O)c1ccc2cc(C(=O)O)ccc2c1 + [CH]1CCOC1; 3.883

C=C(C)c1cccs1:

- C-C: C=[C]C + [c]1cccs1; 5.140
- C-H: C=C(C)c1cc[c]s1 + [H]; 5.049
- C-H: C=C(C)c1c[c]cs1 + [H]; 5.001
- C-H: C=C(C)c1[c]ccs1 + [H]; 4.989
- C-H: [CH]=C(C)c1cccs1 + [H]; 4.854
- C-C: C=[C]c1cccs1 + [CH3]; 3.997
- C-H: [CH2]C(=C)c1cccs1 + [H]; 3.850

NC12CCC([N+](=O)[O-])CCC1SC2:

- N-H: [NH]C12CCC([N+](=O)[O-])CCC1SC2 + [H]; 4.380
- C-H: NC12CCC([N+](=O)[O-])[CH]CC1SC2 + [H]; 4.309
- C-H: NC12[CH]CC([N+](=O)[O-])CCC1SC2 + [H]; 4.268
- C-H: NC12C[CH]C([N+](=O)[O-])CCC1SC2 + [H]; 4.260
- C-H: NC12CCC([N+](=O)[O-])C[CH]C1SC2 + [H]; 4.186
- C-H: NC12[CH]SC1CCC([N+](=O)[O-])CC2 + [H]; 4.046
- C-H: NC12CC[C]([N+](=O)[O-])CCC1SC2 + [H]; 4.012
- C-H: NC12CCC([N+](=O)[O-])CC[C]1SC2 + [H]; 3.959
- C-N: [NH2] + O=[N+]([O-])C1CC[C]2CSC2CC1; 3.752

CCC=CC(=O)CC(F)(F)F:

- C-F: CCC=CC(=O)C[C](F)F + [F]; 5.485
- C-H: CCC=[C]C(=O)CC(F)(F)F + [H]; 4.721
- C-H: CC[C]=CC(=O)CC(F)(F)F + [H]; 4.649
- C-H: [CH2]CC=CC(=O)CC(F)(F)F + [H]; 4.430
- C-C: [CH2]C + [CH]=CC(=O)CC(F)(F)F; 4.405
- C-H: CCC=CC(=O)[CH]C(F)(F)F + [H]; 4.264
- C-C: [CH]=CCC + O=[C]CC(F)(F)F; 4.253
- C-C: [CH2]C(=O)C=CCC + F[C](F)F; 3.987
- C-C: CCC=C[C]=O + [CH2]C(F)(F)F; 3.587
- C-H: C[CH]C=CC(=O)CC(F)(F)F + [H]; 3.531
- C-C: [CH3] + [CH2]C=CC(=O)CC(F)(F)F; 3.134

C=CCCC(C)CO:

- C-H: [CH]=CCCC(C)CO + [H]; 4.815
- C-H: C=[C]CCC(C)CO + [H]; 4.669
- O-H: C=CCCC(C)C[O] + [H]; 4.525
- C-H: [CH2]C(CO)CCC=C + [H]; 4.400
- C-C: [CH]=C + [CH2]CC(C)CO; 4.353
- C-H: C=CC[CH]C(C)CO + [H]; 4.299
- C-H: C=CCC[C](C)CO + [H]; 4.219
- C-O: [CH2]C(C)CCC=C + [OH]; 4.087
- C-H: C=CCCC(C)[CH]O + [H]; 4.085
- C-C: C=CCC[CH]CO + [CH3]; 3.849
- C-C: [CH2]CC=C + C[CH]CO; 3.820
- C-H: C=C[CH]CC(C)CO + [H]; 3.693
- C-C: C=CCC[CH]C + [CH2]O; 3.680
- C-C: [CH2]C=C + [CH2]C(C)CO; 3.220